Reaction enthalpies from bond strengths (computed, gas phase, 298.15 K, bond dissociation enthalpies in kcal/mol, ±0.6 kcal/mol)

O=C(NCC(F)(F)F)OCCO + O -> OO + CCOC(=O)NCC(F)(F)F: ΔH 61.7 kcal/mol
  broken: O-C in O=C(NCC(F)(F)F)OCCO 96.1, O-H in O 118.6
  formed: O-O in OO 50.1, C-H in CCOC(=O)NCC(F)(F)F 102.9